## Enthalpies of isomers (calculated, isolated molecules, 298.15 K)

### C7H12OSi (±0.19 kcal/mol)

| isomer | ΔH relative to the lowest isomer listed (kcal/mol) |
| --- | --- |
| C=CC[C@H](C=O)/C=C/[SiH3] | 0.0 |
| C=CC[C@H](C=O)/C=C\[SiH3] | 1.4 |

### C7H10ClN3 (±0.5 kcal/mol)

| isomer | ΔH relative to the lowest isomer listed (kcal/mol) |
| --- | --- |
| Cc1cc(Cl)ncc1C(N)N | 0.0 |
| C[C@](Cl)(NN)c1cccnc1 | 20.2 |
| C=C[C@]1(C#N)N[C@]1(Cl)N(C)C | 52.5 |

### C15H19ClN4O2 (±0.9 kcal/mol)

| isomer | ΔH relative to the lowest isomer listed (kcal/mol) |
| --- | --- |
| CC(=O)N[C@H]1CCC[C@]1(Cl)/C(N)=C/c1ccnc(/C=N\O)c1 | 0.0 |
| OCCc1ccccc1[C@](Cl)(N[C@H]1CCON1)c1cn[nH]c1 | 35.6 |

### C8H10N2O4 (±0.2 kcal/mol)

| isomer | ΔH relative to the lowest isomer listed (kcal/mol) |
| --- | --- |
| O=[N+]([O-])[C@H](O)[C@@H](O)Cc1ccncc1 | 0.0 |
| O=[N+]([O-])[C@H](O)[C@H](O)Cc1ccncc1 | 0.1 |

### C13H15NO4 (±0.3 kcal/mol)

| isomer | ΔH relative to the lowest isomer listed (kcal/mol) |
| --- | --- |
| C=C[C@H](OC)OC/C=C/c1ccc([N+](=O)[O-])cc1 | 0.0 |
| C=C[C@H](OC)OC/C=C\c1ccc([N+](=O)[O-])cc1 | 1.4 |

### C14H20FNSi (±0.3 kcal/mol)

| isomer | ΔH relative to the lowest isomer listed (kcal/mol) |
| --- | --- |
| C=C[C@H](N/C=C/c1ccc(F)cc1)[Si](C)(C)C | 0.0 |
| C=C[C@H](N/C=C\c1ccc(F)cc1)[Si](C)(C)C | 0.1 |